One bond to hydrogen stretched or pressed: calculated positions (bohr) and forces (hartree/bohr, ±0.00018); atoms in the order of the SMILES, hydrogens last

| molecule | bond | relaxed length (bohr) | length (bohr) | force on H, away from its neighbour (hartree/bohr) | energy above the relaxed shape (hartree) |
| --- | --- | --- | --- | --- | --- |
| CC#C[C@](N)(C#N)COC(F)(F)F | N5–H17 | 1.912 | 2.295 | -0.0935 | 0.0222 |

# CC#C[C@](N)(C#N)COC(F)(F)F

| atom | x (bohr) | y (bohr) | z (bohr) | Fx (hartree/bohr) | Fy (hartree/bohr) | Fz (hartree/bohr) |
| --- | --- | --- | --- | --- | --- | --- |
| C1 | -3.445 | 1.927 | 6.315 | 0.0000 | -0.0004 | -0.0002 |
| C2 | -2.579 | 1.309 | 3.773 | -0.0001 | 0.0001 | 0.0005 |
| C3 | -1.884 | 0.807 | 1.665 | 0.0003 | -0.0002 | -0.0006 |
| C4 | -1.024 | 0.176 | -0.893 | -0.0047 | -0.0008 | 0.0002 |
| N5 | -1.104 | 2.409 | -2.501 | -0.0773 | 0.0377 | 0.0022 |
| C6 | -2.610 | -1.924 | -1.886 | -0.0006 | -0.0011 | -0.0002 |
| N7 | -3.860 | -3.511 | -2.722 | 0.0006 | 0.0008 | 0.0004 |
| C8 | 1.717 | -0.717 | -0.726 | 0.0000 | 0.0006 | -0.0009 |
| O9 | 2.482 | -1.273 | -3.258 | -0.0003 | 0.0003 | 0.0002 |
| C10 | 4.888 | -2.031 | -3.512 | 0.0005 | -0.0005 | -0.0003 |
| F11 | 6.529 | -0.301 | -2.681 | 0.0001 | 0.0001 | 0.0001 |
| F12 | 5.323 | -2.440 | -5.929 | 0.0000 | 0.0000 | 0.0000 |
| F13 | 5.362 | -4.156 | -2.236 | -0.0001 | 0.0003 | 0.0001 |
| H14 | -4.993 | 0.691 | 6.864 | 0.0000 | 0.0000 | 0.0001 |
| H15 | -1.919 | 1.703 | 7.674 | 0.0001 | 0.0000 | 0.0000 |
| H16 | -4.105 | 3.871 | 6.394 | -0.0001 | 0.0003 | 0.0000 |
| H17 | -3.238 | 3.251 | -2.561 | 0.0857 | -0.0377 | 0.0003 |
| H18 | -0.602 | 1.928 | -4.283 | -0.0044 | 0.0001 | -0.0022 |
| H19 | 2.843 | 0.821 | 0.038 | 0.0004 | 0.0002 | 0.0002 |
| H20 | 1.859 | -2.400 | 0.448 | -0.0002 | 0.0001 | 0.0000 |